# Calculated reaction enthalpies from bond strengths (gas phase, 298.15 K, bond dissociation enthalpies in kcal/mol, ±0.6 kcal/mol)

COC(=O)c1cccc(C(=O)NCC=O)c1 + water, O -> O=CCNO + COC(=O)c1cccc(C=O)c1
Broken: N-C in COC(=O)c1cccc(C(=O)NCC=O)c1 97.8, O-H in water, O 118.6
Formed: N-O in O=CCNO 62.1, C-H in COC(=O)c1cccc(C=O)c1 91.2
ΔH = 216.4 - 153.3 = 63.1 kcal/mol

O=S(=O)(CO)NCBr + chloromethane, CCl -> methane, C + O=S(=O)(NCBr)C(O)Cl
Broken: H-C in O=S(=O)(CO)NCBr 94.0, C-Cl in chloromethane, CCl 83.6
Formed: H-C in methane, C 104.7, C-Cl in O=S(=O)(NCBr)C(O)Cl 74.3
ΔH = 177.6 - 179.0 = -1.4 kcal/mol